Conformers of Nc1cnc(/C=N/[C@@H]2C[C@H](C(F)(F)F)N2)cn1, calculated (isolated molecules, atoms numbered as in the SMILES, hydrogens last, from a machine-learned potential, ±0.1 kcal/mol)

conformer,shape,ΔE (kcal/mol)
1,H18-N1-C2-C3 25°; N4-C5-C6-N7 -179°; C6-N7-C8-C9 110°; C9-C10-C11-F12 -169°,0.00
2,H18-N1-C2-C3 -165°; N4-C5-C6-N7 180°; C6-N7-C8-C9 -128°; C9-C10-C11-F12 74°,2.64
3,H18-N1-C2-C3 24°; N4-C5-C6-N7 -179°; C6-N7-C8-C9 -129°; C9-C10-C11-F12 74°,3.00
4,H18-N1-C2-C3 -165°; N4-C5-C6-N7 -1°; C6-N7-C8-C9 107°; C9-C10-C11-F12 -169°,3.10